Bond lengths and angles, computed (gas phase, atoms numbered as in the SMILES, hydrogens last)

C[C@]1(C(=O)OCCO[C@H](O)c2nsc3cccnc23)CCCNC1:

bond	length (Å)
C1-C2	1.529
C2-C3	1.521
C3=O4	1.207
C3-O5	1.344
O5-C6	1.433
C6-C7	1.509
C7-O8	1.416
O8-C9	1.412
C9-O10	1.385
C9-C11	1.509
C11:N12	1.304
N12:S13	1.669
S13:C14	1.719
C14:C15	1.398
C15:C16	1.380
C16:C17	1.408
C17:N18	1.324
N18:C19	1.346
C2-C20	1.533
C20-C21	1.524
C21-C22	1.526
C22-N23	1.458
N23-C24	1.455
C24-C2	1.535
C19:C11	1.438
C19:C14	1.402
C1-H25	1.091
C1-H26	1.089
C1-H27	1.090
C6-H28	1.091
C6-H29	1.089
C7-H30	1.094
C7-H31	1.088
C9-H32	1.091
O10-H33	0.969
C15-H34	1.081
C16-H35	1.080
C17-H36	1.082
C20-H37	1.095
C20-H38	1.089
C21-H39	1.093
C21-H40	1.095
C22-H41	1.095
C22-H42	1.091
N23-H43	1.013
C24-H44	1.095
C24-H45	1.089

angle	value (degrees)
C1-C2-C3	107.6
C1-C2-C20	110.6
C1-C2-C24	110.2
C3-C2-C20	111.0
C3-C2-C24	108.6
C20-C2-C24	108.8
C2-C3-O4	125.1
C2-C3-O5	111.6
O4-C3-O5	123.3
C3-O5-C6	116.4
O5-C6-C7	106.8
C6-C7-O8	112.6
C7-O8-C9	115.2
O8-C9-O10	110.6

O=C(B(O)O)C(=O)c1ccc(F)cc1:

bond	length (Å)
O1=C2	1.220
C2-B3	1.627
B3-O4	1.349
B3-O5	1.343
C2-C6	1.537
C6=O7	1.224
C6-C8	1.477
C8:C9	1.399
C9:C10	1.388
C10:C11	1.383
C11-F12	1.337
C11:C13	1.387
C13:C14	1.383
C14:C8	1.401
O4-H15	0.962
O5-H16	0.965
C9-H17	1.077
C10-H18	1.079
C13-H19	1.079
C14-H20	1.080

angle	value (degrees)
O1-C2-B3	119.0
O1-C2-C6	120.9
B3-C2-C6	120.0
C2-B3-O4	115.9
C2-B3-O5	123.3
O4-B3-O5	120.7
C2-C6-O7	115.6
C2-C6-C8	122.8
O7-C6-C8	121.6
C6-C8-C9	123.2
C6-C8-C14	117.1
C9-C8-C14	119.6
C8-C9-C10	120.2
C9-C10-C11	118.6

CP(C)[C@H]1C[C@H](OC(=O)c2cnc3ccncc3c2)N(C(N)=O)S1:

bond	length (Å)
C1-P2	1.836
P2-C3	1.834
P2-C4	1.854
C4-C5	1.526
C5-C6	1.514
C6-O7	1.453
O7-C8	1.336
C8=O9	1.211
C8-C10	1.482
C10:C11	1.420
C11:N12	1.312
N12:C13	1.364
C13:C14	1.410
C14:C15	1.370
C15:N16	1.362
N16:C17	1.310
C17:C18	1.419
C18:C19	1.407
C6-N20	1.428
N20-C21	1.393
C21-N22	1.373
C21=O23	1.213
N20-S24	1.745
S24-C4	1.817
C19:C10	1.372
C18:C13	1.412
C1-H25	1.091
C1-H26	1.089
C1-H27	1.089
C3-H28	1.089
C3-H29	1.090
C3-H30	1.090
C4-H31	1.092
C5-H32	1.091
C5-H33	1.088
C6-H34	1.086
C11-H35	1.082
C14-H36	1.080
C15-H37	1.081
C17-H38	1.085
C19-H39	1.082
N22-H40	1.006
N22-H41	1.011

angle	value (degrees)
C1-P2-C3	99.6
C1-P2-C4	99.3
C3-P2-C4	101.8
P2-C4-C5	112.8
P2-C4-S24	115.5
C5-C4-S24	104.4
C4-C5-C6	105.8
C5-C6-O7	105.5
C5-C6-N20	107.0
O7-C6-N20	110.9
C6-O7-C8	116.7
O7-C8-O9	124.2
O7-C8-C10	112.4
O9-C8-C10	123.4

CP(C)[C@H]1C[C@@H](OC(=O)c2cnc3ccncc3c2)N(C(N)=O)S1:

bond	length (Å)
C1-P2	1.834
P2-C3	1.841
P2-C4	1.860
C4-C5	1.530
C5-C6	1.516
C6-O7	1.452
O7-C8	1.335
C8=O9	1.212
C8-C10	1.481
C10:C11	1.422
C11:N12	1.313
N12:C13	1.364
C13:C14	1.411
C14:C15	1.370
C15:N16	1.363
N16:C17	1.310
C17:C18	1.418
C18:C19	1.407
C6-N20	1.426
N20-C21	1.392
C21-N22	1.369
C21=O23	1.214
N20-S24	1.745
S24-C4	1.815
C19:C10	1.371
C18:C13	1.412
C1-H25	1.089
C1-H26	1.089
C1-H27	1.092
C3-H28	1.092
C3-H29	1.089
C3-H30	1.090
C4-H31	1.093
C5-H32	1.089
C5-H33	1.090
C6-H34	1.087
C11-H35	1.083
C14-H36	1.080
C15-H37	1.081
C17-H38	1.085
C19-H39	1.082
N22-H40	1.011
N22-H41	1.005

angle	value (degrees)
C1-P2-C3	98.8
C1-P2-C4	97.4
C3-P2-C4	98.3
P2-C4-C5	115.6
P2-C4-S24	111.5
C5-C4-S24	104.2
C4-C5-C6	107.2
C5-C6-O7	105.9
C5-C6-N20	107.0
O7-C6-N20	111.4
C6-O7-C8	117.5
O7-C8-O9	124.4
O7-C8-C10	112.0
O9-C8-C10	123.6

BrCNc1n[nH]c2c1CCN2CCO[C@H]1CC[C@@H]2C[C@@H]21:

bond	length (Å)
Br1-C2	2.008
C2-N3	1.402
N3-C4	1.394
C4:N5	1.328
N5:N6	1.374
N6:C7	1.343
C7:C8	1.368
C8-C9	1.501
C9-C10	1.548
C10-N11	1.485
N11-C12	1.453
C12-C13	1.520
C13-O14	1.404
O14-C15	1.433
C15-C16	1.533
C16-C17	1.537
C17-C18	1.514
C18-C19	1.502
C19-C20	1.505
C8:C4	1.408
C20-C15	1.508
N11-C7	1.390
C20-C18	1.508
C2-H21	1.081
C2-H22	1.081
N3-H23	1.006
N6-H24	1.000
C9-H25	1.092
C9-H26	1.089
C10-H27	1.088
C10-H28	1.097
C12-H29	1.101
C12-H30	1.090
C13-H31	1.090
C13-H32	1.097
C15-H33	1.093
C16-H34	1.090
C16-H35	1.087
C17-H36	1.091
C17-H37	1.090
C18-H38	1.080
C19-H39	1.081
C19-H40	1.079
C20-H41	1.080

angle	value (degrees)
Br1-C2-N3	114.1
C2-N3-C4	118.8
N3-C4-N5	120.3
N3-C4-C8	127.7
N5-C4-C8	112.0
C4-N5-N6	104.6
N5-N6-C7	110.8
N6-C7-C8	108.7
N6-C7-N11	136.2
C8-C7-N11	114.8
C7-C8-C9	108.3
C7-C8-C4	103.9
C9-C8-C4	147.2
C8-C9-C10	99.8

Fc1ccc([C@H]2C=CCC[C@H]2c2cccs2)cc1:

bond	length (Å)
F1-C2	1.345
C2:C3	1.381
C3:C4	1.392
C4:C5	1.394
C5-C6	1.516
C6-C7	1.504
C7=C8	1.335
C8-C9	1.501
C9-C10	1.525
C10-C11	1.526
C11-C12	1.497
C12:C13	1.368
C13:C14	1.423
C14:C15	1.364
C15:S16	1.713
C5:C17	1.397
C17:C18	1.388
C18:C2	1.383
C11-C6	1.555
S16:C12	1.723
C3-H19	1.080
C4-H20	1.081
C6-H21	1.094
C7-H22	1.084
C8-H23	1.083
C9-H24	1.092
C9-H25	1.095
C10-H26	1.090
C10-H27	1.092
C11-H28	1.095
C13-H29	1.080
C14-H30	1.079
C15-H31	1.077
C17-H32	1.082
C18-H33	1.080

angle	value (degrees)
F1-C2-C3	119.0
F1-C2-C18	118.9
C3-C2-C18	122.1
C2-C3-C4	118.5
C3-C4-C5	121.2
C4-C5-C6	121.9
C4-C5-C17	118.3
C6-C5-C17	119.7
C5-C6-C7	112.2
C5-C6-C11	113.1
C7-C6-C11	109.7
C6-C7-C8	123.8
C7-C8-C9	123.6
C8-C9-C10	112.1